Bond lengths and angles (calculated, gas phase, atoms numbered as in the SMILES, hydrogens last)

NC[C@@H]1CN[C@@H](N)N1CCO

{"bond": "N1-C2", "length_angstrom": 1.461}
{"bond": "C2-C3", "length_angstrom": 1.520}
{"bond": "C3-C4", "length_angstrom": 1.540}
{"bond": "C4-N5", "length_angstrom": 1.471}
{"bond": "N5-C6", "length_angstrom": 1.452}
{"bond": "C6-N7", "length_angstrom": 1.462}
{"bond": "C6-N8", "length_angstrom": 1.457}
{"bond": "N8-C9", "length_angstrom": 1.457}
{"bond": "C9-C10", "length_angstrom": 1.520}
{"bond": "C10-O11", "length_angstrom": 1.414}
{"bond": "N8-C3", "length_angstrom": 1.466}

{"angle": "N1-C2-C3", "value_degrees": 109.8}
{"angle": "C2-C3-C4", "value_degrees": 112.9}
{"angle": "C2-C3-N8", "value_degrees": 110.5}
{"angle": "C4-C3-N8", "value_degrees": 103.8}
{"angle": "C3-C4-N5", "value_degrees": 105.9}
{"angle": "C4-N5-C6", "value_degrees": 104.1}
{"angle": "N5-C6-N7", "value_degrees": 112.8}
{"angle": "N5-C6-N8", "value_degrees": 104.7}
{"angle": "N7-C6-N8", "value_degrees": 112.0}
{"angle": "C6-N8-C9", "value_degrees": 118.6}
{"angle": "C6-N8-C3", "value_degrees": 107.7}
{"angle": "C9-N8-C3", "value_degrees": 114.3}
{"angle": "N8-C9-C10", "value_degrees": 113.7}
{"angle": "C9-C10-O11", "value_degrees": 114.2}

NC[C@@H]1CN[C@H](N)N1CCO

{"bond": "N1-C2", "length_angstrom": 1.463}
{"bond": "C2-C3", "length_angstrom": 1.522}
{"bond": "C3-C4", "length_angstrom": 1.547}
{"bond": "C4-N5", "length_angstrom": 1.471}
{"bond": "N5-C6", "length_angstrom": 1.461}
{"bond": "C6-N7", "length_angstrom": 1.432}
{"bond": "C6-N8", "length_angstrom": 1.454}
{"bond": "N8-C9", "length_angstrom": 1.462}
{"bond": "C9-C10", "length_angstrom": 1.516}
{"bond": "C10-O11", "length_angstrom": 1.410}
{"bond": "N8-C3", "length_angstrom": 1.454}

{"angle": "N1-C2-C3", "value_degrees": 111.9}
{"angle": "C2-C3-C4", "value_degrees": 114.5}
{"angle": "C2-C3-N8", "value_degrees": 113.5}
{"angle": "C4-C3-N8", "value_degrees": 102.9}
{"angle": "C3-C4-N5", "value_degrees": 106.4}
{"angle": "C4-N5-C6", "value_degrees": 105.1}
{"angle": "N5-C6-N7", "value_degrees": 115.5}
{"angle": "N5-C6-N8", "value_degrees": 104.5}
{"angle": "N7-C6-N8", "value_degrees": 110.1}
{"angle": "C6-N8-C9", "value_degrees": 115.0}
{"angle": "C6-N8-C3", "value_degrees": 105.2}
{"angle": "C9-N8-C3", "value_degrees": 116.0}
{"angle": "N8-C9-C10", "value_degrees": 111.0}
{"angle": "C9-C10-O11", "value_degrees": 112.3}

NC[C@@H]1CN[C@@]2(NCc3cnoc3)CCCCCC[C@@H]2C1

{"bond": "N1-C2", "length_angstrom": 1.466}
{"bond": "C2-C3", "length_angstrom": 1.526}
{"bond": "C3-C4", "length_angstrom": 1.525}
{"bond": "C4-N5", "length_angstrom": 1.456}
{"bond": "N5-C6", "length_angstrom": 1.479}
{"bond": "C6-N7", "length_angstrom": 1.457}
{"bond": "N7-C8", "length_angstrom": 1.460}
{"bond": "C8-C9", "length_angstrom": 1.490}
{"bond": "C9:C10", "length_angstrom": 1.424}
{"bond": "C10:N11", "length_angstrom": 1.306}
{"bond": "N11:O12", "length_angstrom": 1.393}
{"bond": "O12:C13", "length_angstrom": 1.343}
{"bond": "C6-C14", "length_angstrom": 1.538}
{"bond": "C14-C15", "length_angstrom": 1.533}
{"bond": "C15-C16", "length_angstrom": 1.534}
{"bond": "C16-C17", "length_angstrom": 1.525}
{"bond": "C17-C18", "length_angstrom": 1.525}
{"bond": "C18-C19", "length_angstrom": 1.531}
{"bond": "C19-C20", "length_angstrom": 1.540}
{"bond": "C20-C21", "length_angstrom": 1.533}
{"bond": "C21-C3", "length_angstrom": 1.522}
{"bond": "C20-C6", "length_angstrom": 1.551}
{"bond": "C13:C9", "length_angstrom": 1.354}

{"angle": "N1-C2-C3", "value_degrees": 111.6}
{"angle": "C2-C3-C4", "value_degrees": 111.8}
{"angle": "C2-C3-C21", "value_degrees": 112.1}
{"angle": "C4-C3-C21", "value_degrees": 109.6}
{"angle": "C3-C4-N5", "value_degrees": 114.1}
{"angle": "C4-N5-C6", "value_degrees": 114.4}
{"angle": "N5-C6-N7", "value_degrees": 110.5}
{"angle": "N5-C6-C14", "value_degrees": 104.5}
{"angle": "N5-C6-C20", "value_degrees": 110.6}
{"angle": "N7-C6-C14", "value_degrees": 109.6}
{"angle": "N7-C6-C20", "value_degrees": 108.0}
{"angle": "C14-C6-C20", "value_degrees": 113.7}
{"angle": "C6-N7-C8", "value_degrees": 116.0}
{"angle": "N7-C8-C9", "value_degrees": 109.3}

NC[C@@H]1CN[C@]2(NCc3cnoc3)CCCCCC[C@@H]2C1

{"bond": "N1-C2", "length_angstrom": 1.462}
{"bond": "C2-C3", "length_angstrom": 1.526}
{"bond": "C3-C4", "length_angstrom": 1.529}
{"bond": "C4-N5", "length_angstrom": 1.457}
{"bond": "N5-C6", "length_angstrom": 1.471}
{"bond": "C6-N7", "length_angstrom": 1.462}
{"bond": "N7-C8", "length_angstrom": 1.456}
{"bond": "C8-C9", "length_angstrom": 1.493}
{"bond": "C9:C10", "length_angstrom": 1.423}
{"bond": "C10:N11", "length_angstrom": 1.307}
{"bond": "N11:O12", "length_angstrom": 1.389}
{"bond": "O12:C13", "length_angstrom": 1.344}
{"bond": "C6-C14", "length_angstrom": 1.528}
{"bond": "C14-C15", "length_angstrom": 1.531}
{"bond": "C15-C16", "length_angstrom": 1.526}
{"bond": "C16-C17", "length_angstrom": 1.531}
{"bond": "C17-C18", "length_angstrom": 1.534}
{"bond": "C18-C19", "length_angstrom": 1.542}
{"bond": "C19-C20", "length_angstrom": 1.541}
{"bond": "C20-C21", "length_angstrom": 1.541}
{"bond": "C21-C3", "length_angstrom": 1.531}
{"bond": "C20-C6", "length_angstrom": 1.552}
{"bond": "C13:C9", "length_angstrom": 1.356}

{"angle": "N1-C2-C3", "value_degrees": 111.4}
{"angle": "C2-C3-C4", "value_degrees": 110.7}
{"angle": "C2-C3-C21", "value_degrees": 114.9}
{"angle": "C4-C3-C21", "value_degrees": 109.0}
{"angle": "C3-C4-N5", "value_degrees": 114.6}
{"angle": "C4-N5-C6", "value_degrees": 114.6}
{"angle": "N5-C6-N7", "value_degrees": 110.7}
{"angle": "N5-C6-C14", "value_degrees": 106.5}
{"angle": "N5-C6-C20", "value_degrees": 112.2}
{"angle": "N7-C6-C14", "value_degrees": 108.7}
{"angle": "N7-C6-C20", "value_degrees": 106.5}
{"angle": "C14-C6-C20", "value_degrees": 112.2}
{"angle": "C6-N7-C8", "value_degrees": 116.3}
{"angle": "N7-C8-C9", "value_degrees": 109.5}

NC[C@@H]1CN[C@@H]2CCCN[C@@]12NC(=O)NC1CCCCCC1

{"bond": "N1-C2", "length_angstrom": 1.457}
{"bond": "C2-C3", "length_angstrom": 1.524}
{"bond": "C3-C4", "length_angstrom": 1.548}
{"bond": "C4-N5", "length_angstrom": 1.483}
{"bond": "N5-C6", "length_angstrom": 1.455}
{"bond": "C6-C7", "length_angstrom": 1.509}
{"bond": "C7-C8", "length_angstrom": 1.533}
{"bond": "C8-C9", "length_angstrom": 1.530}
{"bond": "C9-N10", "length_angstrom": 1.475}
{"bond": "N10-C11", "length_angstrom": 1.461}
{"bond": "C11-N12", "length_angstrom": 1.455}
{"bond": "N12-C13", "length_angstrom": 1.390}
{"bond": "C13=O14", "length_angstrom": 1.223}
{"bond": "C13-N15", "length_angstrom": 1.358}
{"bond": "N15-C16", "length_angstrom": 1.455}
{"bond": "C16-C17", "length_angstrom": 1.529}
{"bond": "C17-C18", "length_angstrom": 1.528}
{"bond": "C18-C19", "length_angstrom": 1.531}
{"bond": "C19-C20", "length_angstrom": 1.531}
{"bond": "C20-C21", "length_angstrom": 1.531}
{"bond": "C21-C22", "length_angstrom": 1.532}
{"bond": "C11-C3", "length_angstrom": 1.542}
{"bond": "C22-C16", "length_angstrom": 1.531}
{"bond": "C11-C6", "length_angstrom": 1.541}

{"angle": "N1-C2-C3", "value_degrees": 116.9}
{"angle": "C2-C3-C4", "value_degrees": 111.6}
{"angle": "C2-C3-C11", "value_degrees": 119.9}
{"angle": "C4-C3-C11", "value_degrees": 101.2}
{"angle": "C3-C4-N5", "value_degrees": 107.5}
{"angle": "C4-N5-C6", "value_degrees": 105.4}
{"angle": "N5-C6-C7", "value_degrees": 118.7}
{"angle": "N5-C6-C11", "value_degrees": 105.8}
{"angle": "C7-C6-C11", "value_degrees": 112.4}
{"angle": "C6-C7-C8", "value_degrees": 106.8}
{"angle": "C7-C8-C9", "value_degrees": 112.4}
{"angle": "C8-C9-N10", "value_degrees": 115.2}
{"angle": "C9-N10-C11", "value_degrees": 111.0}
{"angle": "N10-C11-N12", "value_degrees": 108.9}

NC[C@@H]1CN[C@H]2CCCN[C@]12NC(=O)NC1CCCCCC1

{"bond": "N1-C2", "length_angstrom": 1.462}
{"bond": "C2-C3", "length_angstrom": 1.525}
{"bond": "C3-C4", "length_angstrom": 1.551}
{"bond": "C4-N5", "length_angstrom": 1.483}
{"bond": "N5-C6", "length_angstrom": 1.460}
{"bond": "C6-C7", "length_angstrom": 1.511}
{"bond": "C7-C8", "length_angstrom": 1.533}
{"bond": "C8-C9", "length_angstrom": 1.526}
{"bond": "C9-N10", "length_angstrom": 1.470}
{"bond": "N10-C11", "length_angstrom": 1.443}
{"bond": "C11-N12", "length_angstrom": 1.476}
{"bond": "N12-C13", "length_angstrom": 1.372}
{"bond": "C13=O14", "length_angstrom": 1.226}
{"bond": "C13-N15", "length_angstrom": 1.373}
{"bond": "N15-C16", "length_angstrom": 1.458}
{"bond": "C16-C17", "length_angstrom": 1.531}
{"bond": "C17-C18", "length_angstrom": 1.531}
{"bond": "C18-C19", "length_angstrom": 1.531}
{"bond": "C19-C20", "length_angstrom": 1.532}
{"bond": "C20-C21", "length_angstrom": 1.531}
{"bond": "C21-C22", "length_angstrom": 1.528}
{"bond": "C11-C3", "length_angstrom": 1.549}
{"bond": "C22-C16", "length_angstrom": 1.529}
{"bond": "C11-C6", "length_angstrom": 1.527}

{"angle": "N1-C2-C3", "value_degrees": 112.8}
{"angle": "C2-C3-C4", "value_degrees": 113.2}
{"angle": "C2-C3-C11", "value_degrees": 115.4}
{"angle": "C4-C3-C11", "value_degrees": 102.7}
{"angle": "C3-C4-N5", "value_degrees": 105.6}
{"angle": "C4-N5-C6", "value_degrees": 102.8}
{"angle": "N5-C6-C7", "value_degrees": 118.7}
{"angle": "N5-C6-C11", "value_degrees": 100.3}
{"angle": "C7-C6-C11", "value_degrees": 112.1}
{"angle": "C6-C7-C8", "value_degrees": 106.5}
{"angle": "C7-C8-C9", "value_degrees": 112.0}
{"angle": "C8-C9-N10", "value_degrees": 111.4}
{"angle": "C9-N10-C11", "value_degrees": 110.9}
{"angle": "N10-C11-N12", "value_degrees": 112.7}